# Effects of one substituent (computed, isolated molecules, 298.15 K, from a machine-learned potential, ±0.6 kcal/mol)

## Bond dissociation enthalpy

substituent,molecule,product,bond dissociation enthalpy (kcal/mol)
H,COc1ccc(C(C)CC=O)cc1,COc1ccc([C](C)CC=O)cc1 + [H],86.7
hydroxy,COc1ccc(C(CO)CC=O)cc1,COc1ccc([C](CO)CC=O)cc1 + [H],87.3
cyclobutyl,COc1ccc(C(CC=O)CC2CCC2)cc1,COc1ccc([C](CC=O)CC2CCC2)cc1 + [H],87.6
methoxymethyl,COCCC(CC=O)c1ccc(OC)cc1,COCC[C](CC=O)c1ccc(OC)cc1 + [H],88.0
methoxy,COCC(CC=O)c1ccc(OC)cc1,COC[C](CC=O)c1ccc(OC)cc1 + [H],88.8

substituent,molecule,product,bond dissociation enthalpy (kcal/mol)
methylthio,CSC1C=CCCC1,CSC1[CH]CCC=C1 + [H],97.8
formyl,O=CC1C=CCCC1,O=CC1[CH]CCC=C1 + [H],99.0
cyclobutyl,C1=CC(C2CCC2)CCC1,[CH]1CCC=CC1C1CCC1 + [H],99.1
carbamoyl,NC(=O)C1C=CCCC1,NC(=O)C1[CH]CCC=C1 + [H],99.3
carboxy,O=C(O)C1C=CCCC1,O=C(O)C1[CH]CCC=C1 + [H],100.2

## Deprotonation enthalpy

substituent,molecule,product,deprotonation enthalpy (kcal/mol)
4-nitrophenyl,NCC(O)Cc1ccc([N+](=O)[O-])cc1,NCC([O-])Cc1ccc([N+](=O)[O-])cc1,356.1
propargyl,C#CCCC(O)CN,C#CCCC([O-])CN,365.1
vinyl,C=CCC(O)CN,C=CCC([O-])CN,367.3
methoxy,COCC(O)CN,COCC([O-])CN,367.8
dimethylamino,CN(C)CC(O)CN,CN(C)CC([O-])CN,370.3